Calculated positions (Å) and forces (eV/Å, ±0.009), distorted molecules. Atoms in the order of the SMILES, hydrogens last

## C=C(C)C(=C)CO/C=C\[C@@H]1CO1

Energy above the relaxed shape: 5.494 eV

atom	x (Å)	y (Å)	z (Å)	Fx (eV/Å)	Fy (eV/Å)	Fz (eV/Å)
C1	1.365	2.492	2.125	3.365	5.381	1.632
C2	0.644	1.527	2.496	-4.438	-4.907	2.176
C3	0.091	1.290	3.951	6.837	2.585	-2.700
C4	0.153	0.541	1.518	-1.158	-2.926	-1.799
C5	-0.663	-0.543	1.794	1.621	2.787	2.325
C6	0.599	0.700	0.050	5.728	-10.165	3.682
O7	0.218	-0.372	-0.885	-1.426	1.240	4.334
C8	0.730	-0.308	-2.090	-0.159	0.252	1.762
C9	0.080	-0.881	-3.035	-1.468	-0.406	-1.694
C10	-1.314	-1.321	-3.025	3.556	-4.983	5.591
C11	-1.596	-2.761	-3.871	9.064	11.670	-2.034
O12	-1.971	-1.248	-4.061	-4.404	-1.308	-7.725
H13	1.795	2.504	1.160	0.296	0.611	-0.740
H14	1.639	3.312	2.929	-0.269	-1.642	-2.003
H15	0.465	0.392	4.278	0.570	-2.084	0.980
H16	-0.857	1.367	3.920	-6.695	0.210	0.115
H17	0.527	2.112	4.496	-0.042	0.076	0.649
H18	-0.976	-0.704	2.828	0.081	0.150	-0.259
H19	-0.969	-1.297	1.158	-0.337	-0.902	-1.722
H20	1.797	0.676	0.067	-2.205	0.049	-0.031
H21	0.380	1.523	-0.253	-3.017	9.614	-4.047
H22	1.656	0.133	-2.111	2.295	0.859	-0.662
H23	0.567	-0.933	-3.951	0.524	-0.113	-1.722
H24	-1.914	-1.522	-2.142	0.525	0.990	0.847
H25	-0.829	-3.111	-4.491	0.917	0.244	-0.877
H26	-2.229	-3.314	-3.610	-9.758	-7.282	3.925

## COC=C=CCC1CCC1

Energy above the relaxed shape: 11.300 eV

atom	x (Å)	y (Å)	z (Å)	Fx (eV/Å)	Fy (eV/Å)	Fz (eV/Å)
C1	2.631	-0.600	-1.703	-6.072	3.887	1.800
O2	2.042	-0.105	-2.959	22.045	-14.454	0.335
C3	1.116	0.452	-2.995	-21.640	15.639	2.279
C4	0.599	1.180	-1.892	-0.225	-0.798	-1.372
C5	-0.140	1.657	-0.882	0.669	-0.164	-1.497
C6	-1.385	0.797	-0.367	3.064	9.427	7.465
C7	-1.120	0.453	1.269	1.798	-0.750	-6.482
C8	0.010	-0.772	1.285	-0.319	2.717	4.118
C9	-0.938	-1.080	2.521	-6.255	-6.903	-14.092
C10	-2.223	-0.201	1.992	13.287	-14.670	-15.381
H11	3.225	-1.316	-1.994	3.834	-3.185	-1.176
H12	1.728	-1.094	-1.150	1.571	1.005	-0.687
H13	2.949	0.312	-1.113	0.082	-1.307	-0.716
H14	0.697	0.777	-3.966	0.100	-0.450	0.277
H15	0.218	2.761	-0.660	-1.551	-2.237	0.492
H16	-1.511	0.053	-0.935	-1.027	-5.864	-3.996
H17	-2.171	1.560	-0.371	-0.498	-0.626	-0.249
H18	-0.600	1.148	1.825	0.494	2.386	0.752
H19	-0.089	-1.366	0.458	-0.482	-1.709	-1.883
H20	1.205	-0.620	1.497	-3.199	0.095	-0.336
H21	-0.604	-0.932	3.277	7.395	5.738	15.903
H22	-1.003	-2.179	2.873	-1.010	0.499	-1.624
H23	-2.513	-1.100	1.256	-1.193	2.561	1.776
H24	-2.621	0.184	2.601	-10.868	9.168	14.296

## CC(=O)CCNC(=O)CN

Energy above the relaxed shape: 0.298 eV

atom	x (Å)	y (Å)	z (Å)	Fx (eV/Å)	Fy (eV/Å)	Fz (eV/Å)
C1	1.538	0.339	-2.938	0.180	1.547	-0.769
C2	0.906	0.951	-1.707	-0.495	-0.941	0.413
O3	-0.146	1.563	-1.728	0.644	-0.033	-0.136
C4	1.619	0.618	-0.395	0.723	2.468	-0.307
C5	0.866	1.106	0.821	-1.242	-0.484	-0.115
N6	-0.406	0.381	0.963	2.241	-1.663	1.782
C7	-0.429	-0.859	1.581	2.082	1.687	-0.959
O8	0.605	-1.377	2.034	-1.450	0.415	-0.303
C9	-1.752	-1.528	1.568	0.008	-0.830	-0.244
N10	-2.847	-0.666	1.143	0.798	0.054	0.155
H11	1.585	-0.728	-2.887	-0.060	-0.673	0.269
H12	0.974	0.634	-3.845	0.370	-0.133	0.571
H13	2.584	0.704	-3.015	-0.559	-0.215	-0.047
H14	2.611	1.156	-0.434	-0.730	-0.627	-0.007
H15	1.812	-0.412	-0.316	0.290	-1.369	-0.044
H16	0.581	2.146	0.694	0.297	0.136	0.159
H17	1.436	0.932	1.729	0.067	0.165	-0.049
H18	-1.202	0.703	0.517	-1.624	0.549	-0.889
H19	-1.821	-1.962	2.558	-0.442	-0.236	0.250
H20	-1.633	-2.364	0.859	-0.199	0.274	0.259
H21	-3.604	-1.218	0.827	-0.728	-0.619	-0.502
H22	-3.204	-0.179	1.936	-0.169	0.527	0.514